**Bond strengths of CC(=C[N+](=O)[O-])CC#N (calculated, isolated molecules, 298.15 K, ±2 kJ/mol)**

| bond | radicals formed | bond dissociation enthalpy (kJ/mol) |
| --- | --- | --- |
| C-H | CC(=[C][N+](=O)[O-])CC#N + [H] (hydrogen atom) | 487 |
| C-C | [CH2]C(C)=C[N+](=O)[O-] + [C]#N | 434 |
| C-C | [CH3] (methyl radical) + N#CC[C]=C[N+](=O)[O-] | 432 |
| C-C | C[C]=C[N+](=O)[O-] + [CH2]C#N | 374 |
| C-H | [CH2]C(=C[N+](=O)[O-])CC#N + [H] (hydrogen atom) | 364 |
| C-H | CC([CH]C#N)=C[N+](=O)[O-] + [H] (hydrogen atom) | 344 |
| C-N | [CH]=C(C)CC#N + O=[N+][O-] | 293 |